**Bond dissociation enthalpies of CC(=O)NCC(=O)OCC(C)C (computed, isolated molecules, 298.15 K, machine-learned potential, ±0.02 eV)**

{"bond": "C-H", "radicals_formed": "CC(=O)N[CH]C(=O)OCC(C)C + hydrogen atom ([H])", "bond_dissociation_enthalpy_ev": 3.657}
{"bond": "C-C", "radicals_formed": "[CH2]NC(C)=O + CC(C)CO[C]=O", "bond_dissociation_enthalpy_ev": 3.784}
{"bond": "C-C", "radicals_formed": "methyl radical ([CH3]) + CC(C)COC(=O)CN[C]=O", "bond_dissociation_enthalpy_ev": 3.864}
{"bond": "C-C", "radicals_formed": "[CH2]OC(=O)CNC(C)=O + isopropyl radical (C[CH]C)", "bond_dissociation_enthalpy_ev": 3.865}
{"bond": "C-C", "radicals_formed": "C[CH]COC(=O)CNC(C)=O + methyl radical ([CH3])", "bond_dissociation_enthalpy_ev": 3.880}
{"bond": "C-N", "radicals_formed": "CC([NH])=O + [CH2]C(=O)OCC(C)C", "bond_dissociation_enthalpy_ev": 4.010}
{"bond": "C-O", "radicals_formed": "CC(=O)NCC([O])=O + [CH2]C(C)C", "bond_dissociation_enthalpy_ev": 4.017}
{"bond": "C-N", "radicals_formed": "acetyl radical (C[C]=O) + CC(C)COC(=O)C[NH]", "bond_dissociation_enthalpy_ev": 4.204}
{"bond": "C-H", "radicals_formed": "C[C](C)COC(=O)CNC(C)=O + hydrogen atom ([H])", "bond_dissociation_enthalpy_ev": 4.229}
{"bond": "C-H", "radicals_formed": "[CH2]C(=O)NCC(=O)OCC(C)C + hydrogen atom ([H])", "bond_dissociation_enthalpy_ev": 4.272}
{"bond": "C-H", "radicals_formed": "CC(=O)NCC(=O)O[CH]C(C)C + hydrogen atom ([H])", "bond_dissociation_enthalpy_ev": 4.288}
{"bond": "C-O", "radicals_formed": "CC(=O)NC[C]=O + CC(C)C[O]", "bond_dissociation_enthalpy_ev": 4.414}
{"bond": "C-H", "radicals_formed": "[CH2]C(C)COC(=O)CNC(C)=O + hydrogen atom ([H])", "bond_dissociation_enthalpy_ev": 4.427}
{"bond": "N-H", "radicals_formed": "CC(=O)[N]CC(=O)OCC(C)C + hydrogen atom ([H])", "bond_dissociation_enthalpy_ev": 4.727}